Bond lengths and angles (calculated, gas phase, atoms numbered as in the SMILES, hydrogens last)

C#CC1CCN(C=O)CC1

| bond | length (Å) |
| --- | --- |
| C1#C2 | 1.206 |
| C2-C3 | 1.466 |
| C3-C4 | 1.537 |
| C4-C5 | 1.523 |
| C5-N6 | 1.448 |
| N6-C7 | 1.353 |
| C7=O8 | 1.216 |
| N6-C9 | 1.452 |
| C9-C10 | 1.522 |
| C10-C3 | 1.537 |

| angle | value (degrees) |
| --- | --- |
| C1-C2-C3 | 178.7 |
| C2-C3-C4 | 110.8 |
| C2-C3-C10 | 110.9 |
| C4-C3-C10 | 109.7 |
| C3-C4-C5 | 110.8 |
| C4-C5-N6 | 110.4 |
| C5-N6-C7 | 122.3 |
| C5-N6-C9 | 116.4 |
| C7-N6-C9 | 121.0 |
| N6-C7-O8 | 125.5 |
| N6-C9-C10 | 110.0 |
| C9-C10-C3 | 111.2 |

C#CC1CCN(CC)CC1

| bond | length (Å) |
| --- | --- |
| C1#C2 | 1.206 |
| C2-C3 | 1.461 |
| C3-C4 | 1.530 |
| C4-C5 | 1.518 |
| C5-N6 | 1.456 |
| N6-C7 | 1.457 |
| C7-C8 | 1.518 |
| N6-C9 | 1.457 |
| C9-C10 | 1.519 |
| C10-C3 | 1.530 |

| angle | value (degrees) |
| --- | --- |
| C1-C2-C3 | 178.5 |
| C2-C3-C4 | 111.6 |
| C2-C3-C10 | 111.6 |
| C4-C3-C10 | 109.0 |
| C3-C4-C5 | 110.3 |
| C4-C5-N6 | 111.4 |
| C5-N6-C7 | 109.9 |
| C5-N6-C9 | 109.9 |
| C7-N6-C9 | 111.6 |
| N6-C7-C8 | 113.4 |
| N6-C9-C10 | 111.3 |
| C9-C10-C3 | 110.6 |

C#CC1CCN(CN)CC1

| bond | length (Å) |
| --- | --- |
| C1#C2 | 1.206 |
| C2-C3 | 1.461 |
| C3-C4 | 1.531 |
| C4-C5 | 1.520 |
| C5-N6 | 1.453 |
| N6-C7 | 1.456 |
| C7-N8 | 1.455 |
| N6-C9 | 1.453 |
| C9-C10 | 1.520 |
| C10-C3 | 1.531 |

| angle | value (degrees) |
| --- | --- |
| C1-C2-C3 | 178.6 |
| C2-C3-C4 | 111.5 |
| C2-C3-C10 | 111.5 |
| C4-C3-C10 | 109.4 |
| C3-C4-C5 | 110.2 |
| C4-C5-N6 | 110.6 |
| C5-N6-C7 | 112.9 |
| C5-N6-C9 | 111.1 |
| C7-N6-C9 | 112.9 |
| N6-C7-N8 | 119.1 |
| N6-C9-C10 | 110.6 |
| C9-C10-C3 | 110.2 |

C#CC1CCN(SC)CC1

| bond | length (Å) |
| --- | --- |
| C1#C2 | 1.206 |
| C2-C3 | 1.466 |
| C3-C4 | 1.534 |
| C4-C5 | 1.520 |
| C5-N6 | 1.462 |
| N6-S7 | 1.687 |
| S7-C8 | 1.809 |
| N6-C9 | 1.462 |
| C9-C10 | 1.520 |
| C10-C3 | 1.534 |

| angle | value (degrees) |
| --- | --- |
| C1-C2-C3 | 179.5 |
| C2-C3-C4 | 111.2 |
| C2-C3-C10 | 111.2 |
| C4-C3-C10 | 109.0 |
| C3-C4-C5 | 111.2 |
| C4-C5-N6 | 110.0 |
| C5-N6-S7 | 115.0 |
| C5-N6-C9 | 112.3 |
| S7-N6-C9 | 115.0 |
| N6-S7-C8 | 105.1 |
| N6-C9-C10 | 110.0 |
| C9-C10-C3 | 111.2 |